**Reaction enthalpies from bond strengths (computed, gas phase, 298.15 K, bond dissociation enthalpies in kcal/mol, machine-learned potential, ±0.5 kcal/mol)**

CC(=O)NC1CCN(C(C)C)CC1 + methane, C → isobutane, CC(C)C + CC(=O)NC1CCNCC1
Broken: C-N in CC(=O)NC1CCN(C(C)C)CC1 79.1, C-H in methane, C 104.7
Formed: C-C in isobutane, CC(C)C 88.2, N-H in CC(=O)NC1CCNCC1 95.8
ΔH = 183.8 - 184.0 = -0.2 kcal/mol

COC(=O)c1cocn1 + hydrogen fluoride, F → fluoromethane, CF + O=C(O)c1cocn1
Broken: C-O in COC(=O)c1cocn1 88.9, F-H in hydrogen fluoride, F 136.3
Formed: C-F in fluoromethane, CF 110.3, O-H in O=C(O)c1cocn1 111.3
ΔH = 225.2 - 221.6 = 3.6 kcal/mol

C=C(O)CNC(C)=O + hydrogen sulfide, S → C=C(O)S + N-methylacetamide, CNC(C)=O
Broken: C-C in C=C(O)CNC(C)=O 98.2, S-H in hydrogen sulfide, S 90.9
Formed: C-S in C=C(O)S 84.9, C-H in N-methylacetamide, CNC(C)=O 93.7
ΔH = 189.1 - 178.6 = 10.5 kcal/mol

C=C=CCCc1ccccc1 + chloromethane, CCl → C=C=CCC + chloromethylbenzene, ClCc1ccccc1
Broken: C-C in C=C=CCCc1ccccc1 64.9, C-Cl in chloromethane, CCl 83.6
Formed: C-C in C=C=CCC 77.1, C-Cl in chloromethylbenzene, ClCc1ccccc1 71.6
ΔH = 148.5 - 148.7 = -0.2 kcal/mol

C=CCC(=O)NCSC + hydrogen chloride, Cl → C=CCCl + CSCNC=O
Broken: C-C in C=CCC(=O)NCSC 73.6, Cl-H in hydrogen chloride, Cl 103.0
Formed: C-Cl in C=CCCl 69.4, C-H in CSCNC=O 94.2
ΔH = 176.6 - 163.6 = 13.0 kcal/mol